# Conformers of COC(=O)[C@@H](O)[C@H](O)C[C@H]1CO1, computed (gas phase, atoms numbered as in the SMILES, hydrogens last, ±0.1 kcal/mol)

conformer	shape	relative energy (kcal/mol)
1	C1-O2-C3-O4 -3°; O2-C3-C5-O6 173°; C3-C5-O6-H17 17°; C3-C5-C7-O8 -49°; C5-C7-O8-H19 -155°; hydrogen bond O6-H···O4 2.08 Å; hydrogen bond O8-H···O12 2.00 Å	0.00
2	C1-O2-C3-O4 -1°; O2-C3-C5-O6 -178°; C3-C5-O6-H17 -8°; C3-C5-C7-O8 -58°; C5-C7-O8-H19 -53°; hydrogen bond O6-H···O4 2.02 Å	0.15
3	C1-O2-C3-O4 2°; O2-C3-C5-O6 -13°; C3-C5-O6-H17 64°; C3-C5-C7-O8 -66°; C5-C7-O8-H19 -158°; hydrogen bond O8-H···O12 1.98 Å	1.08
4	C1-O2-C3-O4 0°; O2-C3-C5-O6 -179°; C3-C5-O6-H17 -3°; C3-C5-C7-O8 76°; C5-C7-O8-H19 -56°; hydrogen bond O6-H···O4 2.06 Å	1.99
5	C1-O2-C3-O4 0°; O2-C3-C5-O6 60°; C3-C5-O6-H17 -63°; C3-C5-C7-O8 -175°; C5-C7-O8-H19 47°; hydrogen bond O8-H···O6 2.18 Å	2.37